Conformers of CC(C)N1CCO[C@@H](F)C1, calculated (gas phase, atoms numbered as in the SMILES, hydrogens last, ±0.4 kJ/mol)

| conformer | shape | relative energy (kJ/mol) |
| --- | --- | --- |
| 1 | C1-C2-N4-C5 54°; C2 on N4 equatorial; F9 on C8 axial | 0.0 |
| 2 | C1-C2-N4-C5 -59°; C2 on N4 equatorial; F9 on C8 axial | 0.1 |
| 3 | C1-C2-N4-C5 179° | 17.6 |
| 4 | C1-C2-N4-C5 62° | 20.7 |
| 5 | C1-C2-N4-C5 -56°; C2 on N4 axial; F9 on C8 equatorial | 23.9 |